## Proton affinities of C=Cc1cnccc1O, computed (gas phase, 298.15 K, machine-learned potential, ±0.5 kcal/mol)

{"ion_formed": "C=Cc1c[nH+]ccc1O", "atom": "N", "proton_affinity_kcal_per_mol": 228.4}
{"ion_formed": "C=Cc1cnccc1[OH2+]", "atom": "O", "proton_affinity_kcal_per_mol": 174.1}